Relaxed molecules: calculated positions (Å); atoms in the order of the SMILES, hydrogens last

atom  x (Å)  y (Å)  z (Å)
C1    2.21   2.76   1.06
S2    1.58   2.53   -0.61
O3    2.16   1.26   -1.11
C4    -0.16  2.17   -0.16
C5    -0.24  0.82   0.49
O6    0.03   0.60   1.65
O7    -0.63  -0.11  -0.38
C8    -0.61  -1.46  0.12
C9    -1.02  -2.34  -1.00
C10   -1.74  -3.59  -0.73
O11   -2.43  -2.45  -1.23
H12   1.75   3.65   1.49
H13   1.99   1.88   1.66
H14   3.28   2.91   0.94
H15   -0.50  2.95   0.52
H16   -0.72  2.19   -1.09
H17   -1.31  -1.54  0.96
H18   0.40   -1.69  0.46
H19   -0.43  -2.27  -1.91
H20   -1.64  -4.42  -1.42
H21   -1.97  -3.85  0.30

Bonds of each atom but hydrogen, with their lengths:
C1: S2 1.80, H12 1.09, H13 1.09, H14 1.09
S2: C1 1.80, O3 1.48, C4 1.83
O3: S2 1.48
C4: S2 1.83, C5 1.50, H15 1.09, H16 1.09
C5: C4 1.50, O6 1.21, O7 1.33
O6: C5 1.21
O7: C5 1.33, C8 1.44
C8: O7 1.44, C9 1.48, H17 1.10, H18 1.09
C9: C8 1.48, C10 1.47, O11 1.43, H19 1.09
C10: C9 1.47, O11 1.42, H20 1.08, H21 1.09
O11: C9 1.43, C10 1.42

Double bonds: S2=O3, C5=O6

SMILES: C[S@@](=O)CC(=O)OC[C@H]1CO1

atom  x (Å)  y (Å)  z (Å)
C1    -1.91  -1.39  -1.27
N2    -0.49  -1.10  -1.07
C3    0.26   -1.42  -2.28
C4    -0.26  0.27   -0.64
C5    -0.31  0.37   0.89
O6    0.34   -0.75  1.43
O7    -1.67  0.37   1.24
C8    0.37   1.63   1.42
C9    1.89   1.63   1.35
O10   2.47   0.77   2.31
H11   -2.03  -2.45  -1.51
H12   -2.46  -1.16  -0.37
H13   -2.32  -0.80  -2.10
H14   0.10   -2.46  -2.55
H15   -0.05  -0.79  -3.13
H16   1.32   -1.27  -2.11
H17   0.74   0.57   -0.96
H18   -0.98  0.97   -1.07
H19   0.17   -1.46  0.78
H20   -1.71  0.30   2.20
H21   -0.04  2.48   0.86
H22   0.07   1.76   2.46
H23   2.25   2.63   1.57
H24   2.23   1.38   0.34
H25   2.03   -0.08  2.21

Bonds of each atom but hydrogen, with their lengths:
C1: N2 1.46, H11 1.09, H12 1.08, H13 1.10
N2: C1 1.46, C3 1.46, C4 1.45
C3: N2 1.46, H14 1.09, H15 1.10, H16 1.08
C4: N2 1.45, C5 1.53, H17 1.09, H18 1.09
C5: C4 1.53, O6 1.40, O7 1.40, C8 1.53
O6: C5 1.40, H19 0.98
O7: C5 1.40, H20 0.96
C8: C5 1.53, C9 1.52, H21 1.10, H22 1.09
C9: C8 1.52, O10 1.41, H23 1.09, H24 1.09
O10: C9 1.41, H25 0.96

SMILES: CN(C)CC(O)(O)CCO

atom  x (Å)  y (Å)  z (Å)
O1    -1.99  2.63   -0.37
C2    -0.85  2.31   -0.12
C3    0.14   3.40   0.24
F4    1.40   3.16   -0.28
C5    -0.43  0.88   -0.11
C6    -1.29  -0.05  -0.68
C7    -0.98  -1.40  -0.66
C8    0.20   -1.82  -0.05
C9    0.52   -3.28  0.02
F10   1.84   -3.50  0.04
F11   0.01   -3.96  -1.01
F12   0.02   -3.84  1.14
C13   1.07   -0.90  0.53
C14   0.75   0.45   0.49
H15   -0.23  4.34   -0.17
H16   0.23   3.48   1.32
H17   -2.21  0.30   -1.14
H18   -1.64  -2.13  -1.11
H19   1.98   -1.23  1.00
H20   1.44   1.17   0.93

Bonds of each atom but hydrogen, with their lengths:
O1: C2 1.21
C2: O1 1.21, C3 1.52, C5 1.49
C3: C2 1.52, F4 1.38, H15 1.09, H16 1.09
F4: C3 1.38
C5: C2 1.49, C6 1.39, C14 1.39
C6: C5 1.39, C7 1.39, H17 1.09
C7: C6 1.39, C8 1.39, H18 1.08
C8: C7 1.39, C9 1.50, C13 1.39
C9: C8 1.50, F10 1.34, F11 1.34, F12 1.35
F10: C9 1.34
F11: C9 1.34
F12: C9 1.35
C13: C8 1.39, C14 1.39, H19 1.08
C14: C5 1.39, C13 1.39, H20 1.09

Double bond: O1=C2
Aromatic bonds: C5:C6, C5:C14, C6:C7, C7:C8, C8:C13, C13:C14

SMILES: O=C(CF)c1ccc(C(F)(F)F)cc1

atom  x (Å)  y (Å)  z (Å)
O1    -1.93  -1.66  -1.01
C2    -0.81  -1.24  -0.88
C3    0.30   -1.97  -0.15
C4    1.10   -1.06  0.71
C5    2.43   -0.82  0.84
C6    2.55   0.19   1.86
C7    1.29   0.48   2.26
O8    0.39   -0.28  1.57
O9    -0.37  -0.07  -1.37
C10   -1.38  0.79   -1.92
C11   -2.05  1.56   -0.80
O12   -1.11  2.30   -0.05
H13   -0.17  -2.77  0.43
H14   0.96   -2.43  -0.89
H15   3.22   -1.29  0.29
H16   3.46   0.64   2.23
H17   0.88   1.15   2.98
H18   -0.84  1.47   -2.58
H19   -2.10  0.21   -2.49
H20   -2.75  2.27   -1.22
H21   -2.60  0.86   -0.16
H22   -0.49  1.68   0.33

Bonds of each atom but hydrogen, with their lengths:
O1: C2 1.20
C2: O1 1.20, C3 1.52, O9 1.34
C3: C2 1.52, C4 1.49, H13 1.09, H14 1.09
C4: C3 1.49, C5 1.36, O8 1.36
C5: C4 1.36, C6 1.44, H15 1.07
C6: C5 1.44, C7 1.35, H16 1.08
C7: C6 1.35, O8 1.37, H17 1.07
O8: C4 1.36, C7 1.37
O9: C2 1.34, C10 1.44
C10: O9 1.44, C11 1.52, H18 1.09, H19 1.09
C11: C10 1.52, O12 1.41, H20 1.08, H21 1.10
O12: C11 1.41, H22 0.96

Double bond: O1=C2
Aromatic bonds: C4:C5, C4:O8, C5:C6, C6:C7, C7:O8

SMILES: O=C(Cc1ccco1)OCCO

atom  x (Å)  y (Å)  z (Å)
C1    -0.41  2.33   -1.68
O2    1.01   2.18   -1.75
C3    1.53   1.50   -0.69
O4    1.17   0.10   -0.84
C5    1.03   -0.60  0.29
O6    1.31   -0.21  1.39
C7    0.41   -1.94  0.00
S8    -1.40  -1.84  0.24
C9    -1.39  -1.68  2.03
O10   -1.84  -0.54  -0.30
H11   -0.90  1.37   -1.62
H12   -0.71  2.86   -2.57
H13   -0.67  2.92   -0.79
H14   1.13   1.84   0.27
H15   2.61   1.58   -0.72
H16   0.80   -2.70  0.67
H17   0.55   -2.22  -1.04
H18   -0.78  -0.83  2.32
H19   -1.02  -2.60  2.47
H20   -2.43  -1.52  2.31

Bonds of each atom but hydrogen, with their lengths:
C1: O2 1.43, H11 1.08, H12 1.08, H13 1.10
O2: C1 1.43, C3 1.36
C3: O2 1.36, O4 1.45, H14 1.09, H15 1.08
O4: C3 1.45, C5 1.34
C5: O4 1.34, O6 1.20, C7 1.50
O6: C5 1.20
C7: C5 1.50, S8 1.83, H16 1.09, H17 1.09
S8: C7 1.83, C9 1.80, O10 1.47
C9: S8 1.80, H18 1.09, H19 1.08, H20 1.09
O10: S8 1.47

Double bonds: C5=O6, S8=O10

SMILES: COCOC(=O)C[S@@](C)=O

atom  x (Å)  y (Å)  z (Å)
C1    4.29   1.99   0.20
O2    4.12   0.69   0.74
C3    2.85   0.30   1.03
C4    1.73   1.11   0.88
C5    0.47   0.61   1.21
C6    0.32   -0.69  1.68
C7    -1.05  -1.25  1.98
C8    -1.51  -2.10  0.82
O9    -1.46  -3.29  0.74
O10   -1.98  -1.27  -0.17
N11   -2.19  -1.95  -1.40
C12   -2.83  -1.20  -2.21
C13   -3.35  0.19   -1.99
C14   -2.33  1.26   -2.36
O15   -1.30  1.40   -1.40
C16   1.45   -1.49  1.83
C17   2.71   -1.00  1.51
H18   3.97   2.75   0.92
H19   3.72   2.11   -0.73
H20   5.35   2.10   0.00
H21   1.81   2.12   0.50
H22   -0.39  1.24   1.07
H23   -1.76  -0.44  2.14
H24   -1.03  -1.89  2.86
H25   -2.96  -1.66  -3.18
H26   -4.23  0.32   -2.63
H27   -3.66  0.33   -0.96
H28   -1.91  1.05   -3.35
H29   -2.82  2.23   -2.40
H30   -0.96  0.53   -1.16
H31   1.35   -2.50  2.19
H32   3.59   -1.61  1.62

Bonds of each atom but hydrogen, with their lengths:
C1: O2 1.42, H18 1.09, H19 1.10, H20 1.08
O2: C1 1.42, C3 1.36
C3: O2 1.36, C4 1.39, C17 1.39
C4: C3 1.39, C5 1.40, H21 1.08
C5: C4 1.40, C6 1.39, H22 1.08
C6: C5 1.39, C7 1.51, C16 1.39
C7: C6 1.51, C8 1.51, H23 1.09, H24 1.09
C8: C7 1.51, O9 1.19, O10 1.37
O9: C8 1.19
O10: C8 1.37, N11 1.42
N11: O10 1.42, C12 1.28
C12: N11 1.28, C13 1.50, H25 1.08
C13: C12 1.50, C14 1.52, H26 1.10, H27 1.08
C14: C13 1.52, O15 1.41, H28 1.10, H29 1.09
O15: C14 1.41, H30 0.96
C16: C6 1.39, C17 1.39, H31 1.08
C17: C3 1.39, C16 1.39, H32 1.08

Double bonds: C8=O9, N11=C12
Aromatic bonds: C3:C4, C3:C17, C4:C5, C5:C6, C6:C16, C16:C17

SMILES: COc1ccc(CC(=O)O/N=C\CCO)cc1